Calculated positions (Å) and forces (eV/Å, ±0.009), a distorted molecule. Atoms in the order of the SMILES, hydrogens last

C=CCC[C@H](N=O)OC(F)(F)F

Energy above the relaxed shape: 0.272 eV

atom x y z Fx Fy Fz
C1 -1.710 1.472 1.375 -0.768 -0.112 -2.138
C2 -1.986 0.900 0.154 2.833 -2.591 5.405
C3 -1.586 -0.566 -0.077 -0.465 0.837 -0.534
C4 -0.573 -0.676 -1.216 0.013 -0.095 -0.027
C5 0.782 -0.120 -0.835 0.002 -0.009 0.000
N6 1.579 0.009 -2.100 0.002 0.000 -0.003
O7 2.571 -0.666 -2.133 -0.005 0.002 -0.002
O8 1.380 -0.993 0.101 0.004 0.005 0.024
C9 2.167 -0.418 1.027 -0.025 0.031 -0.018
F10 3.066 0.414 0.499 -0.007 -0.010 0.013
F11 1.453 0.301 1.905 0.020 -0.019 -0.011
F12 2.795 -1.368 1.687 0.005 -0.009 0.006
H13 -1.235 0.958 2.199 -0.016 -0.156 -0.202
H14 -1.990 2.505 1.527 0.039 0.049 0.159
H15 -2.423 1.408 -0.586 -1.616 1.890 -2.706
H16 -1.187 -1.045 0.818 -0.069 0.282 0.059
H17 -2.481 -1.119 -0.367 0.024 -0.093 -0.019
H18 -0.434 -1.718 -1.511 0.025 0.005 -0.010
H19 -0.925 -0.129 -2.093 0.006 -0.015 0.005
H20 0.700 0.894 -0.439 -0.003 0.011 -0.001